**Bond dissociation enthalpies, computed (gas phase, 298.15 K, some bonds left out, machine-learned potential, ±2 kJ/mol)**

NC(O)C(=O)OCBr:

bond: radicals formed, bond dissociation enthalpy (kJ/mol)
- O-H: NC([O])C(=O)OCBr + [H], 457
- N-H: [NH]C(O)C(=O)OCBr + [H], 431
- C-H: NC(O)C(=O)O[CH]Br + [H], 418
- C-O: NC(O)[C]=O + [O]CBr, 407
- C-C: N[CH]O + O=[C]OCBr, 371
- C-H: N[C](O)C(=O)OCBr + [H], 329
- C-O: N[CH]C(=O)OCBr + [OH], 327
- C-N: [NH2] + O=C([CH]O)OCBr, 313
- C-Br: [CH2]OC(=O)C(N)O + [Br], 284

NC(O)C(=O)OCC(=O)O:

- O-H: NC(O)C(=O)OCC([O])=O + [H], 467
- O-H: NC([O])C(=O)OCC(=O)O + [H], 458
- C-O: NC(O)C(=O)OC[C]=O + [OH], 457
- N-H: [NH]C(O)C(=O)OCC(=O)O + [H], 429
- C-O: NC(O)[C]=O + [O]CC(=O)O, 426
- C-H: NC(O)C(=O)O[CH]C(=O)O + [H], 394
- C-C: [CH2]OC(=O)C(N)O + O=[C]O, 375
- C-C: N[CH]O + O=[C]OCC(=O)O, 374
- C-O: N[CH]C(=O)OCC(=O)O + [OH], 331
- C-H: N[C](O)C(=O)OCC(=O)O + [H], 326
- C-N: [NH2] + O=C(O)COC(=O)[CH]O, 315

NC(O)C(=O)OCCc1ccccc1:

- C-H: NC(O)C(=O)OCCc1[c]cccc1 + [H], 473
- C-H: NC(O)C(=O)OCCc1cc[c]cc1 + [H], 472
- C-H: NC(O)C(=O)OCCc1c[c]ccc1 + [H], 470
- O-H: NC([O])C(=O)OCCc1ccccc1 + [H], 455
- C-C: [CH2]COC(=O)C(N)O + [c]1ccccc1, 437
- N-H: [NH]C(O)C(=O)OCCc1ccccc1 + [H], 429
- C-O: NC(O)[C]=O + [O]CCc1ccccc1, 428
- C-H: NC(O)C(=O)O[CH]Cc1ccccc1 + [H], 415
- C-H: NC(O)C(=O)OC[CH]c1ccccc1 + [H], 386
- C-C: N[CH]O + O=[C]OCCc1ccccc1, 371
- C-O: N[CH]C(=O)OCCc1ccccc1 + [OH], 337
- C-C: [CH2]OC(=O)C(N)O + [CH2]c1ccccc1, 331
- C-H: N[C](O)C(=O)OCCc1ccccc1 + [H], 328
- C-N: [NH2] + O=C([CH]O)OCCc1ccccc1, 318